## Proton affinities, computed (isolated molecules, 298.15 K, machine-learned potential, ±0.5 kcal/mol)

### O=C1NC(=O)C(CF)C1Br

{"ion_formed": "O=C1NC(=[OH+])C(Br)C1CF", "atom": "O", "proton_affinity_kcal_per_mol": 192.7}
{"ion_formed": "O=C1NC(=[OH+])C(CF)C1Br", "atom": "O", "proton_affinity_kcal_per_mol": 191.5}

### O=C1NC(=O)C(CF)C1CO

{"ion_formed": "O=C1NC(=[OH+])C(CO)C1CF", "atom": "O", "proton_affinity_kcal_per_mol": 203.3}
{"ion_formed": "O=C1NC(=[OH+])C(CF)C1CO", "atom": "O", "proton_affinity_kcal_per_mol": 199.9}

### O=C1NC(=O)C(CO)C1Br

{"ion_formed": "O=C1NC(=[OH+])C(CO)C1Br", "atom": "O", "proton_affinity_kcal_per_mol": 200.9}
{"ion_formed": "O=C1NC(=[OH+])C(Br)C1CO", "atom": "O", "proton_affinity_kcal_per_mol": 197.6}

### O=C1NC(=O)C(S)C1[SiH3]

{"ion_formed": "O=C1NC(=[OH+])C(S)C1[SiH3]", "atom": "O", "proton_affinity_kcal_per_mol": 197.1}
{"ion_formed": "O=C1NC(=[OH+])C([SiH3])C1S", "atom": "O", "proton_affinity_kcal_per_mol": 196.8}
{"ion_formed": "O=C1NC(=O)C([SH2+])C1[SiH3]", "atom": "S", "proton_affinity_kcal_per_mol": 182.4}

### O=C1NC(=O)C([N+](=O)[O-])C1Cl

{"ion_formed": "O=C1NC(=[OH+])C([N+](=O)[O-])C1Cl", "atom": "O", "proton_affinity_kcal_per_mol": 184.5}
{"ion_formed": "O=C1NC(=[OH+])C(Cl)C1[N+](=O)[O-]", "atom": "O", "proton_affinity_kcal_per_mol": 182.1}

### O=C1NC(=O)C([N+](=O)[O-])C1OC(F)(F)F

{"ion_formed": "O=C1NC(=[OH+])C([N+](=O)[O-])C1OC(F)(F)F", "atom": "O", "proton_affinity_kcal_per_mol": 182.0}
{"ion_formed": "O=C1NC(=[OH+])C(OC(F)(F)F)C1[N+](=O)[O-]", "atom": "O", "proton_affinity_kcal_per_mol": 180.4}

### O=C1NC(=O)C([SiH3])C1F

{"ion_formed": "O=C1NC(=[OH+])C([SiH3])C1F", "atom": "O", "proton_affinity_kcal_per_mol": 192.9}
{"ion_formed": "O=C1NC(=[OH+])C(F)C1[SiH3]", "atom": "O", "proton_affinity_kcal_per_mol": 192.9}

### O=C1NC(=O)C(c2ccc([N+](=O)[O-])cc2)C1S

{"ion_formed": "O=C1NC(=[OH+])C(S)C1c1ccc([N+](=O)[O-])cc1", "atom": "O", "proton_affinity_kcal_per_mol": 193.4}
{"ion_formed": "O=C1NC(=[OH+])C(c2ccc([N+](=O)[O-])cc2)C1S", "atom": "O", "proton_affinity_kcal_per_mol": 192.6}
{"ion_formed": "O=C1NC(=O)C(c2ccc([N+](=O)[O-])cc2)C1[SH2+]", "atom": "S", "proton_affinity_kcal_per_mol": 181.7}

### O=C1NC(=O)C(c2ccccc2)C1O

{"ion_formed": "O=C1NC(=[OH+])C(c2ccccc2)C1O", "atom": "O", "proton_affinity_kcal_per_mol": 199.8}
{"ion_formed": "O=C1NC(=[OH+])C(O)C1c1ccccc1", "atom": "O", "proton_affinity_kcal_per_mol": 198.8}
{"ion_formed": "O=C1NC(=O)C(c2ccccc2)C1[OH2+]", "atom": "O", "proton_affinity_kcal_per_mol": 186.3}

### O=C1NC(=O)C(c2ccco2)C1CCl

{"ion_formed": "O=C1NC(=[OH+])C(c2ccco2)C1CCl", "atom": "O", "proton_affinity_kcal_per_mol": 201.2}
{"ion_formed": "O=C1NC(=[OH+])C(CCl)C1c1ccco1", "atom": "O", "proton_affinity_kcal_per_mol": 200.0}

### O=C1NC(=O)C(c2ccco2)C1Cl

{"ion_formed": "O=C1NC(=[OH+])C(c2ccco2)C1Cl", "atom": "O", "proton_affinity_kcal_per_mol": 197.0}
{"ion_formed": "O=C1NC(=[OH+])C(Cl)C1c1ccco1", "atom": "O", "proton_affinity_kcal_per_mol": 195.4}

### O=CC1CC(=O)NC1=O

{"ion_formed": "O=CC1CC(=O)NC1=[OH+]", "atom": "O", "proton_affinity_kcal_per_mol": 195.2}
{"ion_formed": "O=CC1CC(=[OH+])NC1=O", "atom": "O", "proton_affinity_kcal_per_mol": 192.7}